## Electron affinities of radicals (computed, gas phase, 298.15 K, from a machine-learned potential, ±0.6 kcal/mol)

radical,anion,electron affinity (kcal/mol)
C=CC[N]C(=O)c1cccc(C(=O)OC)c1,C=CC[N-]C(=O)c1cccc(C(=O)OC)c1,73.4
C=CC[N]C(=O)c1cccc(C(C)(C)C)c1,C=CC[N-]C(=O)c1cccc(C(C)(C)C)c1,69.2